# Electron affinities of radicals, computed (isolated molecules, 298.15 K, machine-learned potential, ±0.5 kcal/mol)

radical,anion,electron affinity (kcal/mol)
CNC1(C)O[N]CC1Br,CNC1(C)O[N-]CC1Br,25.2
C[N]C1(C=Cc2ccccc2[N+](=O)[O-])OCCC1NCO,C[N-]C1(C=Cc2ccccc2[N+](=O)[O-])OCCC1NCO,50.4
CNC1(C=Cc2ccccc2[N+](=O)[O-])OCCC1[N]CO,CNC1(C=Cc2ccccc2[N+](=O)[O-])OCCC1[N-]CO,49.5
CNC1(C=Cc2ccccc2[N+](=O)[O-])OCCC1NC[O],CNC1(C=Cc2ccccc2[N+](=O)[O-])OCCC1NC[O-],57.2
C[N]C1(CN)CCCNC1,C[N-]C1(CN)CCCNC1,27.9
CNC1(C[NH])CCCNC1,CNC1(C[NH-])CCCNC1,25.9
CNC1(CN)CCC[N]C1,CNC1(CN)CCC[N-]C1,22.8